**Computed torsional profiles (isolated molecules, the rest relaxed at each angle, atoms numbered as in the SMILES, hydrogens last, ±0.4 kJ/mol)**

COc1cccc(S(C)(=O)=O)c1

{"c1_o2_c3_c4_angle_degrees": 0, "energy_kj_per_mol": 2.9}
{"c1_o2_c3_c4_angle_degrees": 30, "energy_kj_per_mol": 7.1}
{"c1_o2_c3_c4_angle_degrees": 60, "energy_kj_per_mol": 14.1}
{"c1_o2_c3_c4_angle_degrees": 90, "energy_kj_per_mol": 15.2}
{"c1_o2_c3_c4_angle_degrees": 120, "energy_kj_per_mol": 13.1}
{"c1_o2_c3_c4_angle_degrees": 150, "energy_kj_per_mol": 5.0}
{"c1_o2_c3_c4_angle_degrees": 180, "energy_kj_per_mol": 0.0}
{"c1_o2_c3_c4_angle_degrees": 210, "energy_kj_per_mol": 5.0}
{"c1_o2_c3_c4_angle_degrees": 240, "energy_kj_per_mol": 13.1}
{"c1_o2_c3_c4_angle_degrees": 270, "energy_kj_per_mol": 15.2}
{"c1_o2_c3_c4_angle_degrees": 300, "energy_kj_per_mol": 14.1}
{"c1_o2_c3_c4_angle_degrees": 330, "energy_kj_per_mol": 7.1}

CCc1ncccn1

{"c1_c2_c3_n4_angle_degrees": 0, "energy_kj_per_mol": 1.9}
{"c1_c2_c3_n4_angle_degrees": 30, "energy_kj_per_mol": 2.1}
{"c1_c2_c3_n4_angle_degrees": 60, "energy_kj_per_mol": 0.8}
{"c1_c2_c3_n4_angle_degrees": 90, "energy_kj_per_mol": 0.0}
{"c1_c2_c3_n4_angle_degrees": 120, "energy_kj_per_mol": 0.8}
{"c1_c2_c3_n4_angle_degrees": 150, "energy_kj_per_mol": 2.1}
{"c1_c2_c3_n4_angle_degrees": 180, "energy_kj_per_mol": 1.9}
{"c1_c2_c3_n4_angle_degrees": 210, "energy_kj_per_mol": 2.1}
{"c1_c2_c3_n4_angle_degrees": 240, "energy_kj_per_mol": 0.8}
{"c1_c2_c3_n4_angle_degrees": 270, "energy_kj_per_mol": 0.0}
{"c1_c2_c3_n4_angle_degrees": 300, "energy_kj_per_mol": 0.8}
{"c1_c2_c3_n4_angle_degrees": 330, "energy_kj_per_mol": 2.1}

CC#CCC(=O)Cl

{"c3_c4_c5_o6_angle_degrees": 0, "energy_kj_per_mol": 0.0}
{"c3_c4_c5_o6_angle_degrees": 30, "energy_kj_per_mol": 3.6}
{"c3_c4_c5_o6_angle_degrees": 60, "energy_kj_per_mol": 8.0}
{"c3_c4_c5_o6_angle_degrees": 90, "energy_kj_per_mol": 4.7}
{"c3_c4_c5_o6_angle_degrees": 120, "energy_kj_per_mol": 2.3}
{"c3_c4_c5_o6_angle_degrees": 150, "energy_kj_per_mol": 4.5}
{"c3_c4_c5_o6_angle_degrees": 180, "energy_kj_per_mol": 7.1}
{"c3_c4_c5_o6_angle_degrees": 210, "energy_kj_per_mol": 4.5}
{"c3_c4_c5_o6_angle_degrees": 240, "energy_kj_per_mol": 2.3}
{"c3_c4_c5_o6_angle_degrees": 270, "energy_kj_per_mol": 4.7}
{"c3_c4_c5_o6_angle_degrees": 300, "energy_kj_per_mol": 8.0}
{"c3_c4_c5_o6_angle_degrees": 330, "energy_kj_per_mol": 3.6}